Calculated electron affinities of radicals (isolated molecules, 298.15 K, ±0.02 eV)

radical: anion, electron affinity (eV)
c1nc2c(s1)[N]CN2: c1nc2c(s1)[N-]CN2, 1.140
c1nc2c(s1)NC[N]2: c1nc2c(s1)NC[N-]2, 1.176
C[C](Nc1ccncc1)C(=O)O: C[C-](Nc1ccncc1)C(=O)O, 1.725
CSCN(C)C(=O)[CH]F: CSCN(C)C(=O)[CH-]F, 1.815
NC(=O)[CH]C(N)CCl: NC(=O)[CH-]C(N)CCl, 2.027
[NH]C(CCl)CC(N)=O: [NH-]C(CCl)CC(N)=O, 2.142
[CH2]C(=O)Nc1ccc(Br)nc1: [CH2-]C(=O)Nc1ccc(Br)nc1, 2.315
O=C(NC12CCCC(B(O)O)CCC1C1=C2[N]C=C1)c1cc[nH]c1: O=C(NC12CCCC(B(O)O)CCC1c1cc[n-]c12)c1cc[nH]c1, 2.552
[O]CCNC(=O)OCBr: O=C(NCC[O-])OCBr, 2.567
[O]CCOc1cccc(C(F)(F)F)c1: [O-]CCOc1cccc(C(F)(F)F)c1, 2.575
O=C(NC12CCCC(B(O)O)CCC1c1cc[nH]c12)C1=C[N]C=C1: O=C(NC12CCCC(B(O)O)CCC1c1cc[nH]c12)c1cc[n-]c1, 2.939
O=C([N]C12CCCC(B(O)O)CCC1c1cc[nH]c12)c1cc[nH]c1: O=C([N-]C12CCCC(B(O)O)CCC1c1cc[nH]c12)c1cc[nH]c1, 3.067
CC([N]c1ccncc1)C(=O)O: CC([N-]c1ccncc1)C(=O)O, 3.159
CC(=O)[N]c1ccc(Br)nc1: CC(=O)[N-]c1ccc(Br)nc1, 3.174
[NH]C(=O)CC(N)CCl: [NH-]C(=O)CC(N)CCl, 3.251
CCC(=S)[CH]C(=O)O: CCC(=S)[CH-]C(=O)O, 3.350
O=C([N]CCO)OCBr: O=C([N-]CCO)OCBr, 3.491
CCC(=S)CC([O])=O: CCC(=S)CC(=O)[O-], 3.916
[O]B(O)C1CCCC2(NC(=O)c3cc[nH]c3)c3[nH]ccc3C2CC1: O=C(NC12CCCC(B([O-])O)CCC1c1cc[nH]c12)c1cc[nH]c1, 4.078